**Calculated reaction energies (isolated molecules, 298.15 K, from a machine-learned potential, ±4 kJ/mol)**

reaction,type,reaction enthalpy (kJ/mol)
CC(=O)NCC(O)(O)c1cccc(S(C)(=O)=O)c1 → CC(=O)NCC(=O)c1cccc(S(C)(=O)=O)c1 + O (water),reverse of the hydration of the carbonyl group,34
CS(=O)(=O)c1cccc(C(=O)CNC(=O)CCl)c1 + Cl (hydrogen chloride) → CC(=O)NCC(=O)c1cccc(S(C)(=O)=O)c1 + ClCl (chlorine),reverse of the chlorination of a saturated carbon,110
CC(=O)NCC(=NO)c1cccc(S(C)(=O)=O)c1 + O (water) → CC(=O)NCC(=O)c1cccc(S(C)(=O)=O)c1 + NO (hydroxylamine),reverse of the oxime formation,45
CC(=O)NCC(=O)c1cc(S(C)(=O)=O)ccc1Cl + Cl (hydrogen chloride) → CC(=O)NCC(=O)c1cccc(S(C)(=O)=O)c1 + ClCl (chlorine),reverse of the chlorination of the aromatic ring,104
CC(=O)c1ccccc1 (acetophenone) + CNC(C)=O (N-methylacetamide) → CC(=O)NCC(=O)c1ccccc1 + C (methane),reverse of the exchange of groups with methane,-23
CC(=O)NCC(=O)c1ccc(Cl)cc1 + Cl (hydrogen chloride) → CC(=O)NCC(=O)c1ccccc1 + ClCl (chlorine),reverse of the chlorination of the aromatic ring,122
CC(=O)NCC(=O)c1ccc([N+](=O)[O-])cc1 + O (water) → CC(=O)NCC(=O)c1ccccc1 + O[N+](=O)[O-] (nitric acid),reverse of the nitration of the aromatic ring with nitric acid,120
CC(=O)NC(Cl)C(=O)c1ccccc1 + Cl (hydrogen chloride) → CC(=O)NCC(=O)c1ccccc1 + ClCl (chlorine),reverse of the chlorination of a saturated carbon,118
CBr (bromomethane) + CC(=O)Nc1cccc(C(C)=O)c1 → CC(=O)Nc1cccc(C(=O)CBr)c1 + C (methane),reverse of the exchange of groups with methane,-1
CC(=O)Nc1cccc(C(CBr)=NO)c1 + O (water) → CC(=O)Nc1cccc(C(=O)CBr)c1 + NO (hydroxylamine),reverse of the oxime formation,45
CC(=O)Nc1cccc(C(=O)C(Cl)Br)c1 + Cl (hydrogen chloride) → CC(=O)Nc1cccc(C(=O)CBr)c1 + ClCl (chlorine),reverse of the chlorination of a saturated carbon,99
CC(=O)Nc1cccc(C(=O)CN)c1 + Br (hydrogen bromide) → CC(=O)Nc1cccc(C(=O)CBr)c1 + N (ammonia),reverse of the exchange of bromine for amino,-8
CC(=O)Nc1cccc(C(O)CC#N)c1 → CC(=O)Nc1cccc(C(=O)CC#N)c1 + [H][H] (hydrogen),reverse of the hydrogenation of the C=O bond,66
CC(=O)Nc1cc(C(=O)CC#N)cc([N+](=O)[O-])c1 + O (water) → CC(=O)Nc1cccc(C(=O)CC#N)c1 + O[N+](=O)[O-] (nitric acid),reverse of the nitration of the aromatic ring with nitric acid,119
CC(=O)Nc1cccc(C(=O)C(Cl)C#N)c1 + Cl (hydrogen chloride) → CC(=O)Nc1cccc(C(=O)CC#N)c1 + ClCl (chlorine),reverse of the chlorination of a saturated carbon,87
CN=C(CC#N)c1cccc(NC(C)=O)c1 + O (water) → CC(=O)Nc1cccc(C(=O)CC#N)c1 + CN (methylamine),reverse of the imine formation with methylamine,3